Computed isomers (isolated molecules, 298.15 K)

C5H12N2O3S (±0.02 eV):

isomer	relative enthalpy (eV)
CN(C)CS(=O)(=O)NCC=O	0.493
CS(=O)(=O)[C@H]1CN(N)CCO1	1.219
CN(C)[C@H](N[S@](C)=O)C(=O)O	0.000
CS(=O)(=O)COC(=N)CCN	0.073

C11H21BFN3O5 (±0.013 eV):

isomer	relative enthalpy (eV)
O=C(O)[C@H]1CNC[C@@H](CCN(B(O)O)[C@@]2(F)CNCO2)C1	0.279
O=C(O)[C@H]1CNC[C@H](CCN(B(O)O)[C@@]2(F)CNCO2)C1	0.233
O=C(O)[C@H]1CNC[C@H](CCN(B(O)O)[C@]2(F)CNCO2)C1	0.000
O=C(O)[C@H]1CNC[C@@H](CCN(B(O)O)[C@]2(F)CNCO2)C1	0.171

C12H21F (±0.01 eV):

isomer	relative enthalpy (eV)
F[C@H]1CC[C@H]2CCCCCC[C@@H]2C1	0.004
F[C@H]1CC[C@@H]2CCCCCC[C@H]2C1	0.000
F[C@H]1CC[C@H]2CCCCCC[C@H]2C1	0.042
F[C@H]1CC[C@@H]2CCCCCC[C@@H]2C1	0.102

C8H15O2P (±0.009 eV):

isomer	relative enthalpy (eV)
C=C[C@H](OC/C=C\O)P(C)C	0.000
C=C[C@H](OC/C=C/O)P(C)C	0.056